Conformers, computed (isolated molecules, atoms numbered as in the SMILES, hydrogens last, from a machine-learned potential, ±0.1 kcal/mol)

CC(C)CNC(=O)c1cccc(Br)c1

{"conformer": "1", "shape": "C1-C2-C4-N5 -62°; C2-C4-N5-C6 -78°; C4-N5-C6-O7 -4°; N5-C6-C8-C9 -156°", "delta_e_kcal_per_mol": 0.00}
{"conformer": "2", "shape": "C1-C2-C4-N5 -62°; C2-C4-N5-C6 -85°; C4-N5-C6-O7 -1°; N5-C6-C8-C9 -28°", "delta_e_kcal_per_mol": 0.28}
{"conformer": "3", "shape": "C1-C2-C4-N5 -62°; C2-C4-N5-C6 -104°; C4-N5-C6-O7 0°; N5-C6-C8-C9 154°", "delta_e_kcal_per_mol": 0.34}
{"conformer": "4", "shape": "C1-C2-C4-N5 63°; C2-C4-N5-C6 -103°; C4-N5-C6-O7 1°; N5-C6-C8-C9 -27°", "delta_e_kcal_per_mol": 0.55}
{"conformer": "5", "shape": "C1-C2-C4-N5 -64°; C2-C4-N5-C6 164°; C4-N5-C6-O7 -5°; N5-C6-C8-C9 -156°", "delta_e_kcal_per_mol": 0.90}

COC(=O)[C@H]1C[C@H]([Si](C)(C)CCl)CC[C@H]1OC(=O)C1CCCC1

{"conformer": "1", "shape": "C1-O2-C3-O4 -1°; O2-C3-C5-C6 132°; C6-C7-Si8-C9 -70°; C7-Si8-C11-Cl12 55°; C14-C15-O16-C17 -159°; C3 on C5 axial; Si8 on C7 equatorial; O16 on C15 equatorial", "delta_e_kcal_per_mol": 0.00}
{"conformer": "2", "shape": "C1-O2-C3-O4 0°; O2-C3-C5-C6 180°; C6-C7-Si8-C9 -48°; C7-Si8-C11-Cl12 -172°; C14-C15-O16-C17 -85°; C3 on C5 equatorial; Si8 on C7 axial; O16 on C15 axial", "delta_e_kcal_per_mol": 0.80}
{"conformer": "3", "shape": "C1-O2-C3-O4 -2°; O2-C3-C5-C6 118°; C6-C7-Si8-C9 -57°; C7-Si8-C11-Cl12 79°; C14-C15-O16-C17 -81°; C3 on C5 axial; Si8 on C7 equatorial; O16 on C15 equatorial", "delta_e_kcal_per_mol": 0.98}
{"conformer": "4", "shape": "C1-O2-C3-O4 -1°; O2-C3-C5-C6 -172°; C6-C7-Si8-C9 156°; C7-Si8-C11-Cl12 173°; C14-C15-O16-C17 -89°; C3 on C5 equatorial; Si8 on C7 axial; O16 on C15 axial", "delta_e_kcal_per_mol": 1.47}
{"conformer": "5", "shape": "C1-O2-C3-O4 -2°; O2-C3-C5-C6 121°; C6-C7-Si8-C9 54°; C7-Si8-C11-Cl12 75°; C14-C15-O16-C17 -88°; C3 on C5 axial; Si8 on C7 equatorial; O16 on C15 equatorial", "delta_e_kcal_per_mol": 1.70}

COC(=O)[C@H]1C[C@H]([Si](C)(C)CCl)CC[C@@H]1OC(=O)C1CCCC1

{"conformer": "1", "shape": "C1-O2-C3-O4 1°; O2-C3-C5-C6 -164°; C6-C7-Si8-C9 56°; C7-Si8-C11-Cl12 -178°; C14-C15-O16-C17 160°; C3 on C5 axial; Si8 on C7 equatorial; O16 on C15 axial", "delta_e_kcal_per_mol": 0.00}
{"conformer": "2", "shape": "C1-O2-C3-O4 1°; O2-C3-C5-C6 -167°; C6-C7-Si8-C9 179°; C7-Si8-C11-Cl12 179°; C14-C15-O16-C17 163°; C3 on C5 axial; Si8 on C7 equatorial; O16 on C15 axial", "delta_e_kcal_per_mol": 0.10}
{"conformer": "3", "shape": "C1-O2-C3-O4 0°; O2-C3-C5-C6 50°; C6-C7-Si8-C9 -57°; C7-Si8-C11-Cl12 180°; C14-C15-O16-C17 80°; C3 on C5 axial; Si8 on C7 equatorial; O16 on C15 axial", "delta_e_kcal_per_mol": 0.24}
{"conformer": "4", "shape": "C1-O2-C3-O4 0°; O2-C3-C5-C6 53°; C6-C7-Si8-C9 -62°; C7-Si8-C11-Cl12 -177°; C14-C15-O16-C17 81°; C3 on C5 axial; Si8 on C7 equatorial; O16 on C15 axial", "delta_e_kcal_per_mol": 0.37}
{"conformer": "5", "shape": "C1-O2-C3-O4 1°; O2-C3-C5-C6 91°; C6-C7-Si8-C9 -54°; C7-Si8-C11-Cl12 -172°; C14-C15-O16-C17 83°; C3 on C5 equatorial; Si8 on C7 axial; O16 on C15 equatorial", "delta_e_kcal_per_mol": 1.48}

COC(=O)[C@H]1C[C@@H]([Si](C)(C)CCl)CC[C@H]1OC(=O)C1CCCC1

{"conformer": "1", "shape": "C1-O2-C3-O4 -2°; O2-C3-C5-C6 -177°; C6-C7-Si8-C9 55°; C7-Si8-C11-Cl12 55°; C14-C15-O16-C17 -86°; C3 on C5 equatorial; Si8 on C7 equatorial; O16 on C15 axial", "delta_e_kcal_per_mol": 0.00}
{"conformer": "2", "shape": "C1-O2-C3-O4 6°; O2-C3-C5-C6 -39°; C6-C7-Si8-C9 64°; C7-Si8-C11-Cl12 179°; C14-C15-O16-C17 -148°; C3 on C5 equatorial; Si8 on C7 equatorial; O16 on C15 axial", "delta_e_kcal_per_mol": 0.79}
{"conformer": "3", "shape": "C1-O2-C3-O4 1°; O2-C3-C5-C6 1°; C6-C7-Si8-C9 -74°; C7-Si8-C11-Cl12 63°; C14-C15-O16-C17 -78°; C3 on C5 equatorial; Si8 on C7 equatorial; O16 on C15 axial", "delta_e_kcal_per_mol": 0.88}
{"conformer": "4", "shape": "C1-O2-C3-O4 0°; O2-C3-C5-C6 35°; C6-C7-Si8-C9 -36°; C7-Si8-C11-Cl12 -62°; C14-C15-O16-C17 -82°; C3 on C5 equatorial; Si8 on C7 equatorial; O16 on C15 axial", "delta_e_kcal_per_mol": 0.91}
{"conformer": "5", "shape": "C1-O2-C3-O4 6°; O2-C3-C5-C6 -41°; C6-C7-Si8-C9 -35°; C7-Si8-C11-Cl12 -61°; C14-C15-O16-C17 -148°; C3 on C5 equatorial; Si8 on C7 equatorial; O16 on C15 axial", "delta_e_kcal_per_mol": 1.49}

COC(=O)[C@H]1C[C@@H]([Si](C)(C)CCl)CC[C@@H]1OC(=O)C1CCCC1

{"conformer": "1", "shape": "C1-O2-C3-O4 0°; O2-C3-C5-C6 99°; C6-C7-Si8-C9 57°; C7-Si8-C11-Cl12 54°; C14-C15-O16-C17 85°; C3 on C5 equatorial; Si8 on C7 equatorial; O16 on C15 equatorial", "delta_e_kcal_per_mol": 0.00}
{"conformer": "2", "shape": "C1-O2-C3-O4 0°; O2-C3-C5-C6 99°; C6-C7-Si8-C9 -53°; C7-Si8-C11-Cl12 -179°; C14-C15-O16-C17 83°; C3 on C5 equatorial; Si8 on C7 equatorial; O16 on C15 equatorial", "delta_e_kcal_per_mol": 0.06}
{"conformer": "3", "shape": "C1-O2-C3-O4 -1°; O2-C3-C5-C6 115°; C6-C7-Si8-C9 -175°; C7-Si8-C11-Cl12 -179°; C14-C15-O16-C17 85°; C3 on C5 equatorial; Si8 on C7 equatorial; O16 on C15 equatorial", "delta_e_kcal_per_mol": 0.64}
{"conformer": "4", "shape": "C1-O2-C3-O4 2°; O2-C3-C5-C6 -60°; C6-C7-Si8-C9 68°; C7-Si8-C11-Cl12 -55°; C14-C15-O16-C17 -64°; C3 on C5 equatorial; Si8 on C7 equatorial; O16 on C15 equatorial", "delta_e_kcal_per_mol": 1.89}
{"conformer": "5", "shape": "C1-O2-C3-O4 0°; O2-C3-C5-C6 135°; C6-C7-Si8-C9 165°; C7-Si8-C11-Cl12 64°; C14-C15-O16-C17 -64°; C3 on C5 equatorial; Si8 on C7 equatorial; O16 on C15 equatorial", "delta_e_kcal_per_mol": 2.46}

CO[C@H](C)[C@H]1C[C@H](O)C[C@@](F)(N(CN)CCO)C1

{"conformer": "1", "shape": "C1-O2-C3-C4 -80°; O2-C3-C5-C6 179°; C6-C7-O8-H30 -89°; C9-C10-N12-C13 -32°; C10-N12-C13-N14 -65°; C3 on C5 equatorial; O8 on C7 axial; F11 on C10 axial; N12 on C10 equatorial", "delta_e_kcal_per_mol": 0.00}
{"conformer": "2", "shape": "C1-O2-C3-C4 -78°; O2-C3-C5-C6 -180°; C6-C7-O8-H30 -82°; C9-C10-N12-C13 -50°; C10-N12-C13-N14 87°; C3 on C5 equatorial; O8 on C7 axial; F11 on C10 axial; N12 on C10 equatorial", "delta_e_kcal_per_mol": 1.15}
{"conformer": "3", "shape": "C1-O2-C3-C4 -75°; O2-C3-C5-C6 -180°; C6-C7-O8-H30 58°; C9-C10-N12-C13 -55°; C10-N12-C13-N14 93°; C3 on C5 equatorial; O8 on C7 axial; F11 on C10 axial; N12 on C10 equatorial; hydrogen bond O17-H···N14 1.88 Å", "delta_e_kcal_per_mol": 1.51}
{"conformer": "4", "shape": "C1-O2-C3-C4 62°; O2-C3-C5-C6 -44°; C6-C7-O8-H30 59°; C9-C10-N12-C13 -46°; C10-N12-C13-N14 -73°; C3 on C5 equatorial; O8 on C7 axial; F11 on C10 axial; N12 on C10 equatorial; hydrogen bond O17-H···N12 2.24 Å", "delta_e_kcal_per_mol": 1.55}
{"conformer": "5", "shape": "C1-O2-C3-C4 -71°; O2-C3-C5-C6 -60°; C6-C7-O8-H30 -55°; C9-C10-N12-C13 -59°; C10-N12-C13-N14 83°; hydrogen bond O17-H···N12 2.20 Å", "delta_e_kcal_per_mol": 1.67}